Calculated effects of one substituent (isolated molecules, 298.15 K, ±0.6 kcal/mol)

Bond dissociation enthalpy:

{"substituent": "trifluoromethoxy", "molecule": "CC(=O)CCC(=N)OCOC(F)(F)F", "product": "CC(=O)CC[C]=N + [O]COC(F)(F)F", "bond_dissociation_enthalpy_kcal_per_mol": 96.1}
{"substituent": "phenoxy", "molecule": "CC(=O)CCC(=N)OCOc1ccccc1", "product": "CC(=O)CC[C]=N + [O]COc1ccccc1", "bond_dissociation_enthalpy_kcal_per_mol": 97.1}
{"substituent": "H", "molecule": "COC(=N)CCC(C)=O", "product": "C[O] + CC(=O)CC[C]=N", "bond_dissociation_enthalpy_kcal_per_mol": 97.5}
{"substituent": "2-thienyl", "molecule": "CC(=O)CCC(=N)OCc1cccs1", "product": "CC(=O)CC[C]=N + [O]Cc1cccs1", "bond_dissociation_enthalpy_kcal_per_mol": 98.3}
{"substituent": "mercapto", "molecule": "CC(=O)CCC(=N)OCS", "product": "CC(=O)CC[C]=N + [O]CS", "bond_dissociation_enthalpy_kcal_per_mol": 98.4}

Cleavage of the disulfide with hydrogen with [H][H]:

{"substituent": "methylsulfinyl", "molecule": "CSSCS(C)=O", "product": "CS + CS(=O)CS", "reaction_enthalpy_kcal_per_mol": -4.9}
{"substituent": "isopropyl", "molecule": "CSSCC(C)C", "product": "CC(C)CS + CS", "reaction_enthalpy_kcal_per_mol": -4.1}
{"substituent": "2-oxopropyl", "molecule": "CSSCCC(C)=O", "product": "CC(=O)CCS + CS", "reaction_enthalpy_kcal_per_mol": -3.8}
{"substituent": "bromo", "molecule": "CSSCBr", "product": "CS + SCBr", "reaction_enthalpy_kcal_per_mol": -3.7}
{"substituent": "4-methylphenyl", "molecule": "CSSCc1ccc(C)cc1", "product": "CS + Cc1ccc(CS)cc1", "reaction_enthalpy_kcal_per_mol": -2.3}

Deprotonation enthalpy:

{"substituent": "chloro", "molecule": "CC(=O)C(Cl)NC(=O)c1ccccc1", "product": "CC(=O)C(Cl)[N-]C(=O)c1ccccc1", "deprotonation_enthalpy_kcal_per_mol": 338.4}
{"substituent": "methylthio", "molecule": "CSC(NC(=O)c1ccccc1)C(C)=O", "product": "CSC([N-]C(=O)c1ccccc1)C(C)=O", "deprotonation_enthalpy_kcal_per_mol": 341.4}
{"substituent": "tert-butyl", "molecule": "CC(=O)C(NC(=O)c1ccccc1)C(C)(C)C", "product": "CC(=O)C([N-]C(=O)c1ccccc1)C(C)(C)C", "deprotonation_enthalpy_kcal_per_mol": 343.4}
{"substituent": "aminomethyl", "molecule": "CC(=O)C(CN)NC(=O)c1ccccc1", "product": "CC(=O)C(CN)[N-]C(=O)c1ccccc1", "deprotonation_enthalpy_kcal_per_mol": 344.2}
{"substituent": "H", "molecule": "CC(=O)CNC(=O)c1ccccc1", "product": "CC(=O)C[N-]C(=O)c1ccccc1", "deprotonation_enthalpy_kcal_per_mol": 345.7}